**Conformers, calculated (gas phase, atoms numbered as in the SMILES, hydrogens last, ±0.4 kJ/mol)**

CC(=O)N[C@@H](C)C(C)(C)[C@@H](COc1ccn(CN)c1F)NC(C)=O:

{"conformer": "1", "shape": "C1-C2-N4-C5 -175°; C2-N4-C5-C6 132°; N4-C5-C7-C8 47°; C5-C7-C10-C11 173°; C7-C10-C11-O12 178°; hydrogen bond N18-H···O24 2.17 Å", "energy_above_the_lowest_kj_per_mol": 0.0}
{"conformer": "2", "shape": "C1-C2-N4-C5 -176°; C2-N4-C5-C6 127°; N4-C5-C7-C8 -65°; C5-C7-C10-C11 -78°; C7-C10-C11-O12 -67°; hydrogen bond N21-H···O3 1.96 Å", "energy_above_the_lowest_kj_per_mol": 10.4}
{"conformer": "3", "shape": "C1-C2-N4-C5 -177°; C2-N4-C5-C6 109°; N4-C5-C7-C8 174°; C5-C7-C10-C11 60°; C7-C10-C11-O12 176°", "energy_above_the_lowest_kj_per_mol": 13.4}
{"conformer": "4", "shape": "C1-C2-N4-C5 179°; C2-N4-C5-C6 116°; N4-C5-C7-C8 -70°; C5-C7-C10-C11 61°; C7-C10-C11-O12 -172°", "energy_above_the_lowest_kj_per_mol": 13.5}
{"conformer": "5", "shape": "C1-C2-N4-C5 -175°; C2-N4-C5-C6 129°; N4-C5-C7-C8 46°; C5-C7-C10-C11 167°; C7-C10-C11-O12 70°", "energy_above_the_lowest_kj_per_mol": 16.9}

CC(=O)N[C@@H](C)C(C)(C)[C@H](COc1ccn(CN)c1F)NC(C)=O:

{"conformer": "1", "shape": "C1-C2-N4-C5 -174°; C2-N4-C5-C6 127°; N4-C5-C7-C8 -60°; C5-C7-C10-C11 -58°; C7-C10-C11-O12 -178°; hydrogen bond N18-H···O24 2.18 Å", "energy_above_the_lowest_kj_per_mol": 0.0}
{"conformer": "2", "shape": "C1-C2-N4-C5 179°; C2-N4-C5-C6 102°; N4-C5-C7-C8 173°; C5-C7-C10-C11 172°; C7-C10-C11-O12 -78°", "energy_above_the_lowest_kj_per_mol": 10.9}
{"conformer": "3", "shape": "C1-C2-N4-C5 178°; C2-N4-C5-C6 -42°; N4-C5-C7-C8 -62°; C5-C7-C10-C11 -173°; C7-C10-C11-O12 177°; hydrogen bond N4-H···O24 2.02 Å", "energy_above_the_lowest_kj_per_mol": 12.9}
{"conformer": "4", "shape": "C1-C2-N4-C5 -171°; C2-N4-C5-C6 128°; N4-C5-C7-C8 162°; C5-C7-C10-C11 176°; C7-C10-C11-O12 63°", "energy_above_the_lowest_kj_per_mol": 18.5}
{"conformer": "5", "shape": "C1-C2-N4-C5 -176°; C2-N4-C5-C6 127°; N4-C5-C7-C8 59°; C5-C7-C10-C11 -57°; C7-C10-C11-O12 -177°", "energy_above_the_lowest_kj_per_mol": 22.4}

CC(=O)N[C@@H](C)[C@@H](C)[C@@]1(S(N)(=O)=O)C[C@H]1C(F)(F)[C@@H](O)NOC=O:

{"conformer": "1", "shape": "C1-C2-N4-C5 -180°; C2-N4-C5-C6 -41°; N4-C5-C7-C8 -46°; C5-C7-C9-S10 69°; C7-C9-S10-N11 -92°; hydrogen bond N4-H···O20 2.03 Å; hydrogen bond N11-H···O24 2.21 Å", "energy_above_the_lowest_kj_per_mol": 0.0}
{"conformer": "2", "shape": "C1-C2-N4-C5 175°; C2-N4-C5-C6 143°; N4-C5-C7-C8 -53°; C5-C7-C9-S10 -85°; C7-C9-S10-N11 127°; hydrogen bond N11-H···O3 1.94 Å", "energy_above_the_lowest_kj_per_mol": 0.7}
{"conformer": "3", "shape": "C1-C2-N4-C5 175°; C2-N4-C5-C6 117°; N4-C5-C7-C8 -31°; C5-C7-C9-S10 -56°; C7-C9-S10-N11 87°; hydrogen bond N11-H···O3 1.80 Å", "energy_above_the_lowest_kj_per_mol": 1.5}
{"conformer": "4", "shape": "C1-C2-N4-C5 -12°; C2-N4-C5-C6 98°; N4-C5-C7-C8 -69°; C5-C7-C9-S10 -76°; C7-C9-S10-N11 95°; hydrogen bond N4-H···O12 2.28 Å; hydrogen bond N11-H···O3 2.00 Å", "energy_above_the_lowest_kj_per_mol": 6.7}

CC(=O)N[C@@H](C)[C@@H](C)[C@]1(S(N)(=O)=O)C[C@@H]1C(F)(F)[C@@H](O)NOC=O:

{"conformer": "1", "shape": "C1-C2-N4-C5 175°; C2-N4-C5-C6 119°; N4-C5-C7-C8 -33°; C5-C7-C9-S10 -54°; C7-C9-S10-N11 86°; hydrogen bond N11-H···O3 1.80 Å", "energy_above_the_lowest_kj_per_mol": 0.0}
{"conformer": "2", "shape": "C1-C2-N4-C5 -176°; C2-N4-C5-C6 139°; N4-C5-C7-C8 27°; C5-C7-C9-S10 -42°; C7-C9-S10-N11 -47°; hydrogen bond N11-H···O3 1.97 Å; hydrogen bond N21-H···O24 2.09 Å", "energy_above_the_lowest_kj_per_mol": 1.2}
{"conformer": "3", "shape": "C1-C2-N4-C5 -172°; C2-N4-C5-C6 136°; N4-C5-C7-C8 152°; C5-C7-C9-S10 62°; C7-C9-S10-N11 41°; hydrogen bond N4-H···O13 2.13 Å; hydrogen bond N11-H···O24 2.00 Å; hydrogen bond N21-H···O24 2.10 Å", "energy_above_the_lowest_kj_per_mol": 12.5}
{"conformer": "4", "shape": "C1-C2-N4-C5 178°; C2-N4-C5-C6 -42°; N4-C5-C7-C8 -37°; C5-C7-C9-S10 -66°; C7-C9-S10-N11 -71°; hydrogen bond N4-H···O12 2.12 Å", "energy_above_the_lowest_kj_per_mol": 16.1}
{"conformer": "5", "shape": "C1-C2-N4-C5 173°; C2-N4-C5-C6 -29°; N4-C5-C7-C8 169°; C5-C7-C9-S10 -63°; C7-C9-S10-N11 90°; hydrogen bond N11-H···O3 1.79 Å; hydrogen bond O20-H···O24 2.27 Å", "energy_above_the_lowest_kj_per_mol": 17.9}

CC(=O)N[C@@H](C)[C@@H](C)[C@]1(S(N)(=O)=O)C[C@H]1C(F)(F)[C@@H](O)NOC=O:

{"conformer": "1", "shape": "C1-C2-N4-C5 179°; C2-N4-C5-C6 114°; N4-C5-C7-C8 -42°; C5-C7-C9-S10 -169°; C7-C9-S10-N11 -167°; hydrogen bond O20-H···O3 1.89 Å; hydrogen bond N21-H···O24 2.04 Å", "energy_above_the_lowest_kj_per_mol": 0.0}
{"conformer": "2", "shape": "C1-C2-N4-C5 174°; C2-N4-C5-C6 155°; N4-C5-C7-C8 148°; C5-C7-C9-S10 67°; C7-C9-S10-N11 173°; hydrogen bond N4-H···O12 2.07 Å; hydrogen bond N11-H···O20 2.10 Å; hydrogen bond O20-H···O13 2.16 Å; hydrogen bond O20-H···O24 2.25 Å", "energy_above_the_lowest_kj_per_mol": 1.9}
{"conformer": "3", "shape": "C1-C2-N4-C5 -175°; C2-N4-C5-C6 115°; N4-C5-C7-C8 -40°; C5-C7-C9-S10 -177°; C7-C9-S10-N11 77°; hydrogen bond O20-H···O3 1.95 Å; hydrogen bond N21-H···O24 2.01 Å", "energy_above_the_lowest_kj_per_mol": 4.2}
{"conformer": "4", "shape": "C1-C2-N4-C5 -174°; C2-N4-C5-C6 133°; N4-C5-C7-C8 -58°; C5-C7-C9-S10 72°; C7-C9-S10-N11 -127°; hydrogen bond N11-H···O3 2.06 Å; hydrogen bond O20-H···O24 2.00 Å", "energy_above_the_lowest_kj_per_mol": 5.6}
{"conformer": "5", "shape": "C1-C2-N4-C5 -176°; C2-N4-C5-C6 144°; N4-C5-C7-C8 24°; C5-C7-C9-S10 -49°; C7-C9-S10-N11 -48°; hydrogen bond N11-H···O3 2.02 Å; hydrogen bond O20-H···O13 1.94 Å; hydrogen bond N21-H···O24 2.10 Å", "energy_above_the_lowest_kj_per_mol": 9.3}

CC(=O)N[C@@H](C)[C@@H]1CCC[C@@H](N(/C=N/O)C(C)=O)C1:

{"conformer": "1", "shape": "C1-C2-N4-C5 176°; C2-N4-C5-C6 128°; N4-C5-C7-C8 167°; C10-C11-N12-C13 -142°; C11-N12-C13-N14 -137°; C5 on C7 axial; N12 on C11 equatorial", "energy_above_the_lowest_kj_per_mol": 0.0}
{"conformer": "2", "shape": "C1-C2-N4-C5 -179°; C2-N4-C5-C6 77°; N4-C5-C7-C8 -175°; C10-C11-N12-C13 65°; C11-N12-C13-N14 -1°; C5 on C7 axial; N12 on C11 equatorial", "energy_above_the_lowest_kj_per_mol": 5.2}
{"conformer": "3", "shape": "C1-C2-N4-C5 6°; C2-N4-C5-C6 97°; N4-C5-C7-C8 -175°; C10-C11-N12-C13 63°; C11-N12-C13-N14 0°; C5 on C7 axial; N12 on C11 equatorial", "energy_above_the_lowest_kj_per_mol": 6.1}
{"conformer": "4", "shape": "C1-C2-N4-C5 174°; C2-N4-C5-C6 134°; N4-C5-C7-C8 -176°; C10-C11-N12-C13 72°; C11-N12-C13-N14 -5°", "energy_above_the_lowest_kj_per_mol": 19.1}
{"conformer": "5", "shape": "C1-C2-N4-C5 179°; C2-N4-C5-C6 133°; N4-C5-C7-C8 168°; C10-C11-N12-C13 60°; C11-N12-C13-N14 1°", "energy_above_the_lowest_kj_per_mol": 20.2}